Enthalpies of isomers (calculated, isolated molecules, 298.15 K)

**C8H14OSi (±0.8 kJ/mol)**

isomer	enthalpy above the lowest of these (kJ/mol)
C=CO[C@H](/C=C/[SiH3])C1CC1	0.0
C=CO[C@H](/C=C\[SiH3])C1CC1	4.8

**C7H13NO2S2 (±0.9 kJ/mol)**

isomer	enthalpy above the lowest of these (kJ/mol)
C=C[C@H](CN)S/C=C/S(C)(=O)=O	0.0
C=C[C@H](CN)S/C=C\S(C)(=O)=O	7.7

**C10H14N4O2S (±1.1 kJ/mol)**

isomer	enthalpy above the lowest of these (kJ/mol)
CO[C@H]1CS[C@@H](NN)c2c(C(N)=O)ccnc21	0.0
CO[C@H]1CS[C@H](NN)c2c(C(N)=O)ccnc21	16.3

**C10H11BrO (±2 kJ/mol)**

isomer	enthalpy above the lowest of these (kJ/mol)
Cc1ccc(/C=C(\O)CBr)cc1	0.0
COc1ccc(/C=C/CBr)cc1	59.9
COc1ccc([C@H]2C[C@@H]2Br)cc1	106.6

**C12H24N2O6S3 (±1.4 kJ/mol)**

isomer	enthalpy above the lowest of these (kJ/mol)
CC[C@]1(S(C)(=O)=O)C[C@]2(S(N)(=O)=O)[C@H](S(C)(=O)=O)CC[C@]2(C)N1	0.0
CC[C@]1(S(C)(=O)=O)C[C@]2(S(N)(=O)=O)[C@@H](S(C)(=O)=O)CC[C@@]2(C)N1	92.5
CC[C@]1(S(C)(=O)=O)C[C@@]2(S(N)(=O)=O)[C@H](S(C)(=O)=O)CC[C@]2(C)N1	103.3
CC[C@]1(S(C)(=O)=O)C[C@]2(S(N)(=O)=O)[C@H](S(C)(=O)=O)CC[C@@]2(C)N1	108.7

**C8H17O4P (±2 kJ/mol)**

isomer	enthalpy above the lowest of these (kJ/mol)
COP(=O)(OC)OC1CCCCC1	0.0
CCC/C=C/COP(=O)(OC)OC	89.2
COC(CCC(=O)O)(OC)P(C)C	352.5

**C12H16O4 (±3 kJ/mol)**

isomer	enthalpy above the lowest of these (kJ/mol)
Cc1ccc([C@H](O)[C@@H](O)CCC(=O)O)cc1	0.0
CC(=O)O[C@H](O)[C@@H](O)CCc1ccccc1	16.0
CC(C)COC(=O)OCOc1ccccc1	63.9
COC(CC(=O)O)(OC)c1ccc(C)cc1	77.1
COc1ccc(C[C@H](C)OC(=O)CO)cc1	84.2
CC(=O)OCOCOCCc1ccccc1	98.8
COC(=O)C[C@H](CO)c1ccc(OC)cc1	104.4
COC(COC(C)=O)(OC)c1ccccc1	114.2
COc1ccc([C@](O)(CC(C)=O)OC)cc1	122.6
COC(=O)CCc1oc2c(c1O)CC2(C)C	259.1
COC(COc1ccccc1)(OC)[C@H]1CO1	315.1
COc1ccc(COCOC[C@H]2CO2)cc1	319.2

**C11H11FO3 (±1 kJ/mol)**

isomer	enthalpy above the lowest of these (kJ/mol)
O=C(/C=C/[C@H](O)c1ccc(F)cc1)CO	0.0
O=C(/C=C\[C@H](O)c1ccc(F)cc1)CO	4.7